# Calculated geometry and vibrations (isolated molecules, Å, at the energy minimum)

## NN([C@@H](C(=O)[C@@H]1CCOC1)C1CCC1)[C@]1(F)CCCSC1, C15H25FN2O2S

46
NN([C@@H](C(=O)[C@@H]1CCOC1)C1CCC1)[C@]1(F)CCCSC1
N 0.8068 1.2830 -1.1129
N 0.5073 0.3404 -0.0945
C -0.6651 -0.4452 -0.4791
C -1.7886 0.5747 -0.7104
O -2.5024 0.5349 -1.6857
C -2.0191 1.6044 0.3785
C -3.5213 1.7637 0.7111
C -3.8297 3.1966 0.2817
O -2.6047 3.8937 0.4439
C -1.6250 3.0242 -0.0896
C -0.5680 -1.4370 -1.6308
C 0.2955 -1.2183 -2.8916
C 0.3883 -2.7560 -3.0052
C 0.0956 -2.8269 -1.4892
C 1.6280 -0.2607 0.5577
F 2.4437 -0.9307 -0.3882
C 1.1940 -1.2884 1.5940
C 2.3560 -1.9361 2.3411
C 3.1945 -0.9298 3.1095
S 3.9837 0.2480 1.9964
C 2.4947 0.8366 1.1761
H 1.0951 2.1518 -0.6859
H 1.5554 0.9480 -1.7092
H -0.9899 -0.9925 0.4131
H -1.4474 1.3375 1.2640
H -4.1349 1.0402 0.1800
H -3.6770 1.6464 1.7815
H -4.5808 3.6913 0.8912
H -4.1370 3.2212 -0.7685
H -0.6559 3.3463 0.2833
H -1.6319 3.0666 -1.1829
H -1.5921 -1.5990 -1.9718
H -0.1348 -0.6472 -3.7100
H 1.2770 -0.8250 -2.6349
H 1.3219 -3.1839 -3.3615
H -0.4411 -3.1584 -3.5848
H -0.5195 -3.6446 -1.1159
H 1.0285 -2.7794 -0.9319
H 0.6196 -2.0676 1.0991
H 0.5300 -0.7841 2.3011
H 2.9914 -2.4698 1.6342
H 1.9457 -2.6705 3.0372
H 2.5866 -0.3898 3.8388
H 4.0048 -1.4213 3.6454
H 2.8458 1.5118 0.3994
H 1.8764 1.4010 1.8762

Harmonic vibrations (cm^-1): 16, 37, 43, 53, 64, 80, 107, 120, 131, 164, 182, 199, 216, 218, 243, 255, 279, 287, 296, 304, 328, 337, 363, 387, 410, 452, 485, 502, 576, 606, 620, 644, 678, 693, 705, 726, 760, 779, 802, 823, 833, 849, 854, 888, 901, 905, 915, 931, 933, 955, 955, 965, 976, 979, 990, 1004, 1019, 1053, 1070, 1074, 1094, 1099, 1107, 1116, 1130, 1145, 1168, 1189, 1199, 1214, 1219, 1229, 1251, 1252, 1259, 1264, 1270, 1272, 1277, 1284, 1288, 1302, 1312, 1317, 1318, 1324, 1328, 1342, 1358, 1365, 1377, 1394, 1400, 1407, 1415, 1458, 1471, 1481, 1485, 1488, 1492, 1494, 1507, 1519, 1525, 1675, 1773, 3016, 3022, 3023, 3034, 3040, 3042, 3051, 3062, 3064, 3070, 3074, 3080, 3097, 3098, 3110, 3121, 3122, 3125, 3126, 3128, 3136, 3138, 3146, 3472, 3579
Zero-point energy: 249.7 kcal/mol
Entropy at 298.15 K (vibrations below 60 cm^-1 counted as 60): 621.7 J/(mol K)
Rotational constants (GHz): 0.375, 0.202, 0.153

## NN([C@@H](C(=O)[C@H]1CCOC1)C1CCC1)[C@@]1(F)CCCSC1, C15H25FN2O2S

46
NN([C@@H](C(=O)[C@H]1CCOC1)C1CCC1)[C@@]1(F)CCCSC1
N -1.5706 0.8947 -0.2407
N -0.7304 -0.2030 0.1015
C 0.4729 0.3327 0.7539
C 1.1591 1.2053 -0.2982
O 1.5409 2.3310 -0.0704
C 1.3921 0.5700 -1.6554
C 0.5844 1.2802 -2.7717
C 1.6685 1.7552 -3.7442
O 2.7659 0.8815 -3.5370
C 2.8447 0.7466 -2.1299
C 0.2584 0.9875 2.1107
C 1.4664 1.5712 2.8839
C 0.5162 2.6626 3.4297
C -0.4578 2.3507 2.2712
C -1.4073 -1.3091 0.7210
F -2.1314 -0.8556 1.8519
C -2.4367 -1.9326 -0.2173
C -1.7966 -3.0042 -1.0914
C -1.5364 -4.2962 -0.3100
S -1.1315 -3.9767 1.4363
C -0.3986 -2.3483 1.2134
H -2.2516 1.0616 0.4936
H -2.0597 0.6775 -1.0969
H 1.1625 -0.5079 0.8943
H 1.1275 -0.4838 -1.6217
H -0.0887 0.5719 -3.2517
H -0.0019 2.1080 -2.3793
H 1.3824 1.6944 -4.7907
H 1.9642 2.7824 -3.5087
H 3.4807 -0.1067 -1.9076
H 3.2666 1.6523 -1.6840
H -0.2411 0.2617 2.7533
H 1.9541 0.9177 3.6053
H 2.2061 1.9968 2.2124
H 0.9069 3.6747 3.4950
H 0.0960 2.3793 4.3935
H -0.2847 2.9965 1.4162
H -1.5214 2.3222 2.5038
H -3.2164 -2.3744 0.4017
H -2.9016 -1.1582 -0.8222
H -2.4408 -3.2323 -1.9403
H -0.8631 -2.6180 -1.5046
H -2.4344 -4.9120 -0.2862
H -0.7396 -4.8770 -0.7704
H 0.4273 -2.4245 0.5078
H -0.0013 -2.0459 2.1800

Harmonic vibrations (cm^-1): 18, 34, 38, 43, 63, 76, 84, 99, 137, 144, 159, 183, 211, 222, 229, 241, 273, 301, 312, 323, 330, 353, 381, 394, 428, 449, 459, 521, 570, 610, 618, 646, 668, 675, 698, 738, 767, 777, 798, 802, 820, 838, 851, 883, 895, 904, 924, 937, 943, 945, 955, 968, 975, 978, 991, 1017, 1033, 1047, 1058, 1074, 1084, 1094, 1111, 1131, 1140, 1144, 1162, 1172, 1207, 1210, 1217, 1230, 1239, 1248, 1254, 1266, 1268, 1269, 1276, 1279, 1285, 1294, 1310, 1315, 1318, 1321, 1324, 1339, 1357, 1363, 1375, 1383, 1386, 1400, 1414, 1458, 1481, 1487, 1488, 1494, 1497, 1510, 1513, 1516, 1528, 1668, 1771, 3015, 3019, 3025, 3046, 3060, 3064, 3067, 3069, 3069, 3070, 3076, 3076, 3092, 3099, 3115, 3121, 3122, 3124, 3129, 3133, 3134, 3146, 3155, 3463, 3584
Zero-point energy: 249.6 kcal/mol
Entropy at 298.15 K (vibrations below 60 cm^-1 counted as 60): 627.5 J/(mol K)
Rotational constants (GHz): 0.341, 0.218, 0.158

## NN([C@@H](C(=O)[C@H]1CCOC1)C1CCC1)[C@]1(F)CCCSC1, C15H25FN2O2S

46
NN([C@@H](C(=O)[C@H]1CCOC1)C1CCC1)[C@]1(F)CCCSC1
N -1.6952 1.3577 1.5526
N -1.0504 0.3632 0.7587
C -0.1423 1.0307 -0.1925
C 1.1358 0.2089 -0.3985
O 1.5167 -0.1463 -1.4930
C 1.9718 0.0200 0.8489
C 3.1055 -1.0009 0.6874
C 4.3554 -0.1301 0.6704
O 4.0405 0.9708 1.5141
C 2.7259 1.3442 1.1576
C -0.7647 1.6550 -1.4366
C -1.0705 0.9417 -2.7804
C -0.7016 2.2629 -3.4909
C 0.0939 2.6658 -2.2307
C -1.9415 -0.6461 0.2810
F -2.9753 -0.0424 -0.5000
C -2.6777 -1.3512 1.4119
C -1.7602 -2.1817 2.3011
C -1.1045 -3.3125 1.5239
S -0.0664 -2.7047 0.1770
C -1.2881 -1.6628 -0.6437
H -2.6213 1.5518 1.1834
H -1.7964 1.0006 2.4925
H 0.2101 1.8824 0.3979
H 1.3069 -0.2338 1.6700
H 2.9909 -1.5811 -0.2245
H 3.1232 -1.6768 1.5397
H 4.5624 0.2266 -0.3446
H 5.2439 -0.6110 1.0693
H 2.7499 1.9860 0.2667
H 2.2937 1.9037 1.9832
H -1.6752 2.1636 -1.1120
H -2.0746 0.5473 -2.9138
H -0.3305 0.1787 -3.0052
H -0.1596 2.1951 -4.4306
H -1.5750 2.8997 -3.6245
H 0.0709 3.7062 -1.9111
H 1.1265 2.3265 -2.3037
H -3.4208 -1.9981 0.9415
H -3.2296 -0.6177 1.9963
H -2.3465 -2.6047 3.1195
H -0.9885 -1.5457 2.7381
H -0.4409 -3.8959 2.1607
H -1.8617 -3.9871 1.1192
H -0.7788 -1.1783 -1.4709
H -2.0863 -2.2803 -1.0552

Harmonic vibrations (cm^-1): 27, 45, 58, 60, 74, 99, 106, 109, 121, 129, 160, 179, 217, 233, 250, 272, 286, 297, 308, 327, 354, 366, 374, 398, 429, 449, 475, 512, 558, 590, 598, 628, 660, 680, 693, 740, 771, 780, 799, 808, 834, 849, 857, 879, 906, 913, 920, 928, 940, 949, 953, 968, 973, 976, 994, 1006, 1022, 1049, 1057, 1072, 1082, 1106, 1113, 1115, 1140, 1142, 1152, 1184, 1195, 1211, 1215, 1217, 1247, 1249, 1258, 1263, 1269, 1270, 1279, 1282, 1289, 1304, 1314, 1317, 1324, 1327, 1329, 1346, 1366, 1374, 1379, 1390, 1392, 1402, 1414, 1472, 1478, 1482, 1484, 1485, 1492, 1507, 1513, 1519, 1527, 1670, 1764, 2974, 3006, 3028, 3037, 3038, 3050, 3055, 3061, 3066, 3071, 3079, 3086, 3086, 3107, 3110, 3113, 3115, 3123, 3128, 3129, 3142, 3153, 3164, 3456, 3569
Zero-point energy: 249.7 kcal/mol
Entropy at 298.15 K (vibrations below 60 cm^-1 counted as 60): 618.8 J/(mol K)
Rotational constants (GHz): 0.332, 0.278, 0.195

## C=C(C)C[C@@H](OC(C)=O)N(C)C, C9H17NO2

29
C=C(C)C[C@@H](OC(C)=O)N(C)C
C 0.6103 -2.7547 -0.9156
C -0.1412 -2.1716 0.0208
C -0.1072 -2.6036 1.4567
C -1.0635 -1.0345 -0.3267
C -0.6015 0.2878 0.2663
O 0.6569 0.6313 -0.4047
C 1.7904 0.5186 0.3070
C 2.9825 0.8499 -0.5415
O 1.8390 0.1962 1.4683
N -1.5439 1.3467 0.1283
C -1.1261 2.5373 0.8509
C -1.9130 1.6768 -1.2397
H 1.2734 -3.5740 -0.6734
H 0.5746 -2.4271 -1.9460
H 0.5251 -3.4791 1.5859
H -1.1117 -2.8451 1.8092
H 0.2850 -1.8081 2.0916
H -2.0652 -1.2303 0.0630
H -1.1294 -0.9410 -1.4098
H -0.3722 0.1791 1.3229
H 2.8807 1.8562 -0.9427
H 3.8844 0.7722 0.0549
H 3.0269 0.1601 -1.3820
H -0.2569 3.0247 0.3904
H -0.8709 2.2722 1.8753
H -1.9484 3.2505 0.8704
H -2.6902 2.4381 -1.2110
H -1.0689 2.0654 -1.8216
H -2.3189 0.8060 -1.7472

Harmonic vibrations (cm^-1): 39, 47, 66, 73, 81, 97, 137, 176, 198, 221, 233, 244, 299, 336, 380, 393, 430, 451, 499, 559, 585, 611, 629, 725, 828, 846, 900, 915, 948, 978, 999, 1030, 1036, 1070, 1074, 1074, 1089, 1121, 1136, 1191, 1210, 1250, 1281, 1309, 1336, 1355, 1373, 1410, 1416, 1440, 1445, 1452, 1475, 1479, 1482, 1488, 1492, 1496, 1506, 1509, 1513, 1528, 1705, 1787, 2977, 2992, 3031, 3045, 3063, 3082, 3094, 3097, 3106, 3126, 3128, 3131, 3139, 3140, 3142, 3179, 3229
Zero-point energy: 158.9 kcal/mol
Entropy at 298.15 K (vibrations below 60 cm^-1 counted as 60): 505.8 J/(mol K)
Rotational constants (GHz): 1.039, 0.778, 0.583

## CC(=O)N[C@@H]1C[C@@H](Br)CO1, C6H10BrNO2

20
CC(=O)N[C@@H]1C[C@@H](Br)CO1
C 2.4086 2.0540 -0.5193
C 1.3717 1.0535 -0.0742
O 1.5760 0.2789 0.8429
N 0.1959 1.0806 -0.7704
C -0.8179 0.0596 -0.6399
C -1.3905 -0.0625 0.7797
C -1.5326 -1.5613 0.9653
Br -3.2427 -2.1802 0.2392
C -0.3829 -2.0862 0.1308
O -0.3248 -1.2220 -0.9973
H 2.0087 2.8179 -1.1821
H 3.2018 1.5154 -1.0351
H 2.8394 2.5226 0.3608
H 0.1826 1.6230 -1.6149
H -1.5964 0.3201 -1.3562
H -0.6656 0.3099 1.4995
H -2.3265 0.4766 0.8887
H -1.5190 -1.8918 1.9974
H -0.5252 -3.1013 -0.2272
H 0.5394 -2.0069 0.7121

Harmonic vibrations (cm^-1): 32, 51, 81, 106, 136, 175, 280, 328, 375, 430, 476, 505, 555, 631, 671, 724, 767, 848, 902, 944, 963, 981, 1017, 1058, 1060, 1089, 1125, 1146, 1203, 1226, 1274, 1280, 1289, 1324, 1358, 1394, 1405, 1416, 1477, 1480, 1496, 1508, 1553, 1755, 3041, 3058, 3077, 3095, 3138, 3139, 3152, 3155, 3157, 3652
Zero-point energy: 102.3 kcal/mol
Entropy at 298.15 K (vibrations below 60 cm^-1 counted as 60): 432.2 J/(mol K)
Rotational constants (GHz): 3.246, 0.410, 0.402